## Torsional energies (calculated, isolated molecules, the rest relaxed at each angle, atoms numbered as in the SMILES, hydrogens last, machine-learned potential, ±0.1 kcal/mol)

### C=C=CCC#N

C2-C3-C4-C5 angle (degrees)	relative energy (kcal/mol)
-165	1.2
-150	0.6
-135	0.1
-120	0.0
-105	0.3
-90	0.8
-75	1.4
-60	1.7
-45	1.4
-30	0.8
-15	0.2
0	0.1
15	0.2
30	0.8
45	1.4
60	1.7
75	1.4
90	0.8
105	0.3
120	0.0
135	0.1
150	0.6
165	1.2
180	1.5

### C=CC(=C)C#CC

C1-C2-C3-C4 angle (degrees)	relative energy (kcal/mol)
-165	0.4
-150	1.6
-135	3.5
-120	5.4
-105	6.4
-90	6.1
-75	5.0
-60	3.9
-45	3.2
-30	3.1
-15	3.5
0	3.7
15	3.5
30	3.1
45	3.2
60	3.9
75	5.0
90	6.1
105	6.4
120	5.4
135	3.5
150	1.6
165	0.4
180	0.0